**Conformers, computed (gas phase, atoms numbered as in the SMILES, hydrogens last, machine-learned potential, ±0.4 kJ/mol)**

CS(=O)(=O)[C@@H]1[C@@H]2CCC[C@H]2CC[C@@H]1Oc1cccnc1:

conformer: shape, ΔE (kJ/mol)
1: C1-S2-C5-C6 180°; C12-C13-O14-C15 159°; C13-O14-C15-C16 -2°; S2 on C5 axial; C7 on C6 equatorial; C9 on C10 equatorial; O14 on C13 equatorial, 0.0
2: C1-S2-C5-C6 -180°; C12-C13-O14-C15 158°; C13-O14-C15-C16 178°; S2 on C5 axial; C7 on C6 equatorial; C9 on C10 equatorial; O14 on C13 equatorial, 0.1
3: C1-S2-C5-C6 178°; C12-C13-O14-C15 78°; C13-O14-C15-C16 2°; S2 on C5 axial; C7 on C6 equatorial; C9 on C10 equatorial; O14 on C13 equatorial, 2.1
4: C1-S2-C5-C6 178°; C12-C13-O14-C15 77°; C13-O14-C15-C16 -178°; S2 on C5 axial; C7 on C6 equatorial; C9 on C10 equatorial; O14 on C13 equatorial, 2.4
5: C1-S2-C5-C6 -176°; C12-C13-O14-C15 74°; C13-O14-C15-C16 -110°; S2 on C5 axial; C7 on C6 equatorial; C9 on C10 equatorial; O14 on C13 equatorial, 6.5

CS(=O)(=O)[C@@H]1[C@@H]2CCC[C@H]2CC[C@H]1Oc1cccnc1:

1: C1-S2-C5-C6 -81°; C12-C13-O14-C15 -161°; C13-O14-C15-C16 6°; S2 on C5 axial; C7 on C6 equatorial; C9 on C10 equatorial; O14 on C13 axial, 0.0
2: C1-S2-C5-C6 -84°; C12-C13-O14-C15 -75°; C13-O14-C15-C16 -8°; S2 on C5 axial; C7 on C6 equatorial; C9 on C10 equatorial; O14 on C13 axial, 4.6
3: C1-S2-C5-C6 53°; C12-C13-O14-C15 -161°; C13-O14-C15-C16 5°; S2 on C5 axial; C7 on C6 equatorial; C9 on C10 equatorial; O14 on C13 axial, 10.1
4: C1-S2-C5-C6 179°; C12-C13-O14-C15 -80°; C13-O14-C15-C16 -179°; S2 on C5 axial; C7 on C6 equatorial; C9 on C10 equatorial; O14 on C13 axial, 12.3